Calculated enthalpies of homolysis (gas phase, 298.15 K, from a machine-learned potential, ±2 kJ/mol):

**COC(=O)c1ccc2ccccc2c1**

bond,radicals formed,enthalpy of homolysis (kJ/mol)
C-O,[CH3] + [O]C(=O)c1ccc2ccccc2c1,366.2
C-H,[CH2]OC(=O)c1ccc2ccccc2c1 + [H],414.8
C-O,C[O] + O=[C]c1ccc2ccccc2c1,419.4
C-C,CO[C]=O + [c]1ccc2ccccc2c1,452.6
C-H,COC(=O)c1ccc2c[c]ccc2c1 + [H],471.9
C-H,COC(=O)c1ccc2cc[c]cc2c1 + [H],472.5
C-H,COC(=O)c1ccc2[c]cccc2c1 + [H],473.8
C-H,COC(=O)c1ccc2ccc[c]c2c1 + [H],473.9
C-H,COC(=O)c1c[c]c2ccccc2c1 + [H],474.1
C-H,COC(=O)c1[c]cc2ccccc2c1 + [H],476.7
C-H,COC(=O)c1[c]c2ccccc2cc1 + [H],477.1

**C#CCC=CCO**

bond,radicals formed,enthalpy of homolysis (kJ/mol)
C-H,C#C[CH]C=CCO + [H],330.5
C-O,C#CCC=C[CH2] + [OH],332.7
C-H,C#CCC=C[CH]O + [H],338.2
C-C,C#C[CH2] + [CH]=CCO,375.7
C-C,[CH]=CCC#C + [CH2]O,412.4
O-H,C#CCC=CC[O] + [H],439.4
C-H,C#CC[C]=CCO + [H],459.2
C-C,[C]#C + [CH2]C=CCO,460.6
C-H,C#CCC=[C]CO + [H],461.8
C-H,[C]#CCC=CCO + [H],558.5

**COCc1cccc(P(=O)(O)O)c1**

bond,radicals formed,enthalpy of homolysis (kJ/mol)
C-O,C[O] + [CH2]c1cccc(P(=O)(O)O)c1,306.2
C-H,CO[CH]c1cccc(P(=O)(O)O)c1 + [H],348.3
C-O,[CH3] + [O]Cc1cccc(P(=O)(O)O)c1,349.6
C-H,[CH2]OCc1cccc(P(=O)(O)O)c1 + [H],404.6
C-C,[CH2]OC + O=P(O)(O)c1c[c]ccc1,415.7
C-P,COCc1c[c]ccc1 + O=[P](O)O,430.0
C-H,COCc1c[c]cc(P(=O)(O)O)c1 + [H],471.9
C-H,COCc1[c]ccc(P(=O)(O)O)c1 + [H],473.2
C-H,COCc1[c]c(P(=O)(O)O)ccc1 + [H],473.6
C-H,COCc1cc[c]c(P(=O)(O)O)c1 + [H],475.5
O-H,COCc1cccc(P([O])(=O)O)c1 + [H],478.6
O-P,COCc1cccc([P](=O)O)c1 + [OH],502.3

**CC(C)C1CC(Cc2ccccc2)CCC1=O**

bond,radicals formed,enthalpy of homolysis (kJ/mol)
C-C,CC(C)C1C[CH]CCC1=O + [CH2]c1ccccc1,324.7
C-C,C[CH]C + O=C1[CH]CC(Cc2ccccc2)CC1,327.8
C-C,[CH3] + C[CH]C1CC(Cc2ccccc2)CCC1=O,365.9
C-H,CC(C)[C]1CC(Cc2ccccc2)CCC1=O + [H],367.3
C-H,CC(C)C1CC([CH]c2ccccc2)CCC1=O + [H],371.9
C-H,CC(C)C1CC(Cc2ccccc2)C[CH]C1=O + [H],386.7
C-H,C[C](C)C1CC(Cc2ccccc2)CCC1=O + [H],403.2
C-H,CC(C)C1C[C](Cc2ccccc2)CCC1=O + [H],408.7
C-H,CC(C)C1[CH]C(Cc2ccccc2)CCC1=O + [H],412.1
C-H,CC(C)C1CC(Cc2ccccc2)[CH]CC1=O + [H],413.4
C-H,[CH2]C(C)C1CC(Cc2ccccc2)CCC1=O + [H],423.8
C-C,[CH2]C1CCC(=O)C(C(C)C)C1 + [c]1ccccc1,434.3
C-H,CC(C)C1CC(Cc2[c]cccc2)CCC1=O + [H],470.2
C-H,CC(C)C1CC(Cc2c[c]ccc2)CCC1=O + [H],470.7
C-H,CC(C)C1CC(Cc2cc[c]cc2)CCC1=O + [H],472.6

**CS(=O)(=O)CC(c1cncnc1)c1cc(N)cc(Cl)c1**

bond,radicals formed,enthalpy of homolysis (kJ/mol)
C-S,[CH3] + Nc1cc(Cl)cc(C(C[S](=O)=O)c2cncnc2)c1,304.0
C-S,C[S](=O)=O + [CH2]C(c1cncnc1)c1cc(N)cc(Cl)c1,304.3
C-C,[CH2]S(C)(=O)=O + Nc1cc(Cl)cc([CH]c2cncnc2)c1,314.9
C-H,CS(=O)(=O)C[C](c1cncnc1)c1cc(N)cc(Cl)c1 + [H],345.8
C-C,CS(=O)(=O)C[CH]c1cncnc1 + Nc1c[c]cc(Cl)c1,378.6
C-C,CS(=O)(=O)C[CH]c1cc(N)cc(Cl)c1 + [c]1cncnc1,378.7
N-H,CS(=O)(=O)CC(c1cncnc1)c1cc([NH])cc(Cl)c1 + [H],391.4
C-Cl,CS(=O)(=O)CC(c1cncnc1)c1c[c]cc(N)c1 + [Cl],405.2
C-H,CS(=O)(=O)[CH]C(c1cncnc1)c1cc(N)cc(Cl)c1 + [H],422.4
C-H,[CH2]S(=O)(=O)CC(c1cncnc1)c1cc(N)cc(Cl)c1 + [H],437.9
C-H,CS(=O)(=O)CC(c1[c]ncnc1)c1cc(N)cc(Cl)c1 + [H],439.7
C-N,CS(=O)(=O)CC(c1cncnc1)c1c[c]cc(Cl)c1 + [NH2],443.2
C-H,CS(=O)(=O)CC(c1cn[c]nc1)c1cc(N)cc(Cl)c1 + [H],457.7
C-H,CS(=O)(=O)CC(c1[c]c(N)cc(Cl)c1)c1cncnc1 + [H],476.3
C-H,CS(=O)(=O)CC(c1[c]c(Cl)cc(N)c1)c1cncnc1 + [H],480.6
C-H,CS(=O)(=O)CC(c1cncnc1)c1cc(N)[c]c(Cl)c1 + [H],483.4

**NC=CS**

bond,radicals formed,enthalpy of homolysis (kJ/mol)
S-H,NC=C[S] + [H],295.7
N-H,[NH]C=CS + [H],343.6
C-S,[CH]=CN + [SH],376.8
C-N,[NH2] + [CH]=CS,436.7
C-H,NC=[C]S + [H],447.6
C-H,N[C]=CS + [H],453.5